## Calculated enthalpies of isomers (isolated molecules, 298.15 K)

### C11H11F2NO (±3 kJ/mol)

isomer	enthalpy above the lowest of these (kJ/mol)
N#C[C@@](O)(CCc1ccccc1)C(F)F	14
COc1ccc(/C=C/C=N/C(F)F)cc1	88
Nc1ccc(/C=C/C(=O)CC(F)F)cc1	0

### C9H12N2S (±2 kJ/mol)

isomer	enthalpy above the lowest of these (kJ/mol)
CCc1cc(C#CN(C)C)sn1	202
c1cc2c(nn1)CCCCSC2	87
CCc1nc(S)cc(C2CC2)n1	39
c1nc2c([nH]1)[C@@H]1SCCC[C@@H]1C2	0
c1ncc2c(n1)SCCCCC2	9
CN(C)C(=S)Cc1ccncc1	31

### C4H5N3O4S (±2 kJ/mol)

isomer	enthalpy above the lowest of these (kJ/mol)
CS(=O)(=O)c1nc([N+](=O)[O-])c[nH]1	261
CS(=O)(=O)c1cc([N+](=O)[O-])n[nH]1	317
NC(=O)NS(=O)(=O)c1ccno1	65
CS(=O)(=O)/C(=N/O)c1ncon1	289
CS(=O)(=O)c1ncnn1C(=O)O	0
CC(=O)c1nc(S(N)(=O)=O)no1	116
CS(=O)(=O)c1noc(/C=N/O)n1	287
CS(=O)(=O)c1cc([N+](=O)[O-])[nH]n1	319

### C15H20O (±3 kJ/mol)

isomer	enthalpy above the lowest of these (kJ/mol)
c1ccc2c(c1)CC[C@@H]2COC1CCCC1	0
C(=C/c1ccccc1)/OCC1CCCCC1	38

### C4H8FN4O4PS3 (±1.1 kJ/mol)

isomer	enthalpy above the lowest of these (kJ/mol)
C[P@@](CO)S[C@@](F)(Oc1nnsn1)S(N)(=O)=O	2
C[P@@](CO)S[C@](F)(Oc1nnsn1)S(N)(=O)=O	0

### C5H5F3N4O2 (±3 kJ/mol)

isomer	enthalpy above the lowest of these (kJ/mol)
C[C@@H](C(=O)O)n1nnnc1C(F)(F)F	0
CC(=O)[C@@H](O)C(F)(F)n1nnc(F)n1	104
O=[N+]([O-])CCc1cnn(C(F)(F)F)n1	249
CC(=O)N(CC(F)(F)F)c1nnno1	69

### C15H24N4O3 (±1.3 kJ/mol)

isomer	enthalpy above the lowest of these (kJ/mol)
CC(C)(NO)[C@@H]1CCCCC[C@H](OC(=O)c2cnnnc2)C1	0
CC(C)(NO)[C@@H]1CCCCC[C@@H](OC(=O)c2cnnnc2)C1	7

### C6H10F3NO (±0.9 kJ/mol)

isomer	enthalpy above the lowest of these (kJ/mol)
NC[C@@H]1CC[C@H]1OC(F)(F)F	0
NC[C@@H]1CC[C@@H]1OC(F)(F)F	4